# Calculated proton affinities (gas phase, 298.15 K, ±0.02 eV)

## C#CCOC(=O)C(N)C(C)=O

| ion formed | atom | proton affinity (eV) |
| --- | --- | --- |
| C#CCOC(=O)C([NH3+])C(C)=O | N | 9.587 |

## OC(c1ccccc1)c1nnno1

| ion formed | atom | proton affinity (eV) |
| --- | --- | --- |
| OC(c1ccccc1)c1[nH+]nno1 | N | 8.754 |
| OC(c1ccccc1)c1n[nH+]no1 | N | 8.161 |
| [OH2+]C(c1ccccc1)c1nnno1 | O | 8.016 |
| OC(c1ccccc1)c1nn[nH+]o1 | N | 7.745 |

## C#CC1CCN(c2ccccc2)C1

| ion formed | atom | proton affinity (eV) |
| --- | --- | --- |
| C#CC1CC[NH+](c2ccccc2)C1 | N | 9.788 |

## CC(C=O)Oc1ccccc1

| ion formed | atom | proton affinity (eV) |
| --- | --- | --- |
| CC(C=O)[OH+]c1ccccc1 | O | 8.453 |
| CC(C=[OH+])Oc1ccccc1 | O | 8.403 |

## CN(C)CNS(=O)(=O)c1cccc(C(N)=O)c1

| ion formed | atom | proton affinity (eV) |
| --- | --- | --- |
| C[NH+](C)CNS(=O)(=O)c1cccc(C(N)=O)c1 | N | 10.017 |
| CN(C)CNS(=O)(=O)c1cccc(C(N)=[OH+])c1 | O | 9.041 |

## CC(C)COC(=N)Cc1cccs1

| ion formed | atom | proton affinity (eV) |
| --- | --- | --- |
| CC(C)COC(=[NH2+])Cc1cccs1 | N | 9.978 |
| CC(C)C[OH+]C(=N)Cc1cccs1 | O | 8.245 |

## COC(=O)C=CC(F)(F)F

| ion formed | atom | proton affinity (eV) |
| --- | --- | --- |
| COC(=[OH+])C=CC(F)(F)F | O | 8.199 |
| C[OH+]C(=O)C=CC(F)(F)F | O | 7.342 |